**Computed electron affinities of radicals (isolated molecules, 298.15 K, machine-learned potential, ±0.6 kcal/mol)**

radical	anion	electron affinity (kcal/mol)
CC(=O)OC1C[C](N)C(=O)O1	CC(=O)OC1C[C-](N)C(=O)O1	33.3
CC(=O)OC1CC([NH])C(=O)O1	CC(=O)OC1CC([NH-])C(=O)O1	37.9
CC(=O)OC1C[C](C(N)=O)OC1=O	CC(=O)OC1C[C-](C(N)=O)OC1=O	41.6
C[C]1CC(OC(C)=O)OC1=O	CC(=O)OC1C[C-](C)C(=O)O1	43.4
CC(=O)OC1C[C](C2CC2)C(=O)O1	CC(=O)OC1C[C-](C2CC2)C(=O)O1	43.5
CC(=O)OC1C[C](F)C(=O)O1	CC(=O)OC1C[C-](F)C(=O)O1	46.7
CC(=O)OC1C[C](C=O)OC1=O	CC(=O)OC1C[C-](C=O)OC1=O	48.7
CC(=O)O[C]1CC(C(N)=O)OC1=O	CC(=O)O[C-]1CC(C(N)=O)OC1=O	50.7
CC(=O)O[C]1CC(C=O)OC1=O	CC(=O)O[C-]1CC(C=O)OC1=O	50.9
CC(=O)O[C]1CC(F)OC1=O	CC(=O)O[C-]1CC(F)OC1=O	52.1
CC(=O)O[C]1CC(OC(C)=O)OC1=O	CC(=O)O[C-]1CC(OC(C)=O)OC1=O	52.2
[CH2]C(=O)OC1CC(C)C(=O)O1	[CH2-]C(=O)OC1CC(C)C(=O)O1	52.8
[CH2]C(=O)OC1CC(C2CC2)C(=O)O1	[CH2-]C(=O)OC1CC(C2CC2)C(=O)O1	53.0
[CH2]C(=O)OC1CC(OC(C)=O)OC1=O	[CH2-]C(=O)OC1CC(OC(C)=O)OC1=O	53.9
CC(=O)OC1C[C](S(C)(=O)=O)OC1=O	CC(=O)OC1C[C-](S(C)(=O)=O)OC1=O	54.8
[CH2]C(=O)OC1CC(N)C(=O)O1	[CH2-]C(=O)OC1CC(N)C(=O)O1	55.7
[CH2]C(=O)OC1CC(OC(C)=O)C(=O)O1	[CH2-]C(=O)OC1CC(OC(C)=O)C(=O)O1	55.7
[CH2]C(=O)OC1CC(F)OC1=O	[CH2-]C(=O)OC1CC(F)OC1=O	55.8
[CH2]C(=O)OC1CC(C=O)OC1=O	[CH2-]C(=O)OC1CC(C=O)OC1=O	56.6
CC(=O)O[C]1CC(S(C)(=O)=O)OC1=O	CC(=O)O[C-]1CC(S(C)(=O)=O)OC1=O	56.9
[CH2]C(=O)OC1CC(C=O)C(=O)O1	[CH2-]C(=O)OC1CC(C=O)C(=O)O1	57.3
[CH2]C(=O)OC1CC(F)C(=O)O1	[CH2-]C(=O)OC1CC(F)C(=O)O1	58.6
CC(=O)O[C]1CC([N+](=O)[O-])OC1=O	CC(=O)O[C-]1CC([N+](=O)[O-])OC1=O	59.4
[CH2]C(=O)OC1CC(S(C)(=O)=O)C(=O)O1	[CH2-]C(=O)OC1CC(S(C)(=O)=O)C(=O)O1	59.9
[CH2]C(=O)OC1CC(S(C)(=O)=O)OC1=O	[CH2-]C(=O)OC1CC(S(C)(=O)=O)OC1=O	60.0
[CH2]C(=O)OC1CC([N+](=O)[O-])OC1=O	[CH2-]C(=O)OC1CC([N+](=O)[O-])OC1=O	60.6
[CH2]C(=O)OC1CC(C(N)=O)OC1=O	[CH2-]C(=O)OC1CC(C(N)=O)OC1=O	62.4
[CH2]S(=O)(=O)C1CC(OC(C)=O)OC1=O	[CH2-]S(=O)(=O)C1CC(OC(C)=O)OC1=O	63.9
[CH2]S(=O)(=O)C1CC(OC(C)=O)C(=O)O1	[CH2-]S(=O)(=O)C1CC(OC(C)=O)C(=O)O1	64.9
CC(=O)OC1C[C](C=O)C(=O)O1	CC(=O)OC1C[C-](C=O)C(=O)O1	73.0
CC(=O)OC1C[C](S(C)(=O)=O)C(=O)O1	CC(=O)OC1C[C-](S(C)(=O)=O)C(=O)O1	75.3
CC(=O)OC1CC(C([NH])=O)OC1=O	CC(=O)OC1CC(C([NH-])=O)OC1=O	82.8